# Computed electron affinities of radicals (gas phase, 298.15 K, from a machine-learned potential, ±0.03 eV)

radical                       anion                          electron affinity (eV)
C=C[C]1C(=O)NC1c1ccc(C#N)cc1  C=C[C-]1C(=O)NC1c1ccc(C#N)cc1  2.151
C=CC1C(=O)[N]C1c1ccc(C#N)cc1  C=CC1C(=O)[N-]C1c1ccc(C#N)cc1  3.484